Bond lengths and angles of CNc1cnnc(C)c1O (calculated, gas phase, atoms numbered as in the SMILES, hydrogens last)

bond,length (Å)
C1-N2,1.446
N2-C3,1.368
C3:C4,1.399
C4:N5,1.331
N5:N6,1.325
N6:C7,1.340
C7-C8,1.498
C7:C9,1.387
C9-O10,1.364
C9:C3,1.390

angle,value (degrees)
C1-N2-C3,120.9
N2-C3-C4,124.4
N2-C3-C9,120.7
C4-C3-C9,114.9
C3-C4-N5,124.2
C4-N5-N6,120.0
N5-N6-C7,119.6
N6-C7-C8,116.7
N6-C7-C9,122.4
C8-C7-C9,121.0
C7-C9-O10,123.9
C7-C9-C3,119.0
O10-C9-C3,117.1